Relaxed molecules: calculated positions (Å); atoms in the order of the SMILES, hydrogens last

# C#CCCC(OC)(OC)c1ccc(F)cc1

Angles: C1–C2–C3 178°, C2–C3–C4 112°, C3–C4–C5 112°, C4–C5–O6 112°, C4–C5–O8 104°, C4–C5–C10 111°, O6–C5–O8 111°, O6–C5–C10 106°, O8–C5–C10 111°, C5–O6–C7 115°, C5–O8–C9 115°, C5–C10–C11 119°, C5–C10–C16 122°, C11–C10–C16 119°, C10–C11–C12 121°, C11–C12–C13 118°, C12–C13–F14 119°, C12–C13–C15 122°, F14–C13–C15 119°, C13–C15–C16 119°, C10–C16–C15 121°

atom x y z
C1 1.008 1.869 -4.274
C2 1.007 1.289 -3.216
C3 0.982 0.615 -1.922
C4 -0.016 1.267 -0.968
C5 0.007 0.635 0.422
O6 1.290 0.668 1.002
C7 1.859 1.962 1.123
O8 -0.912 1.398 1.172
C9 -1.047 0.993 2.527
C10 -0.404 -0.827 0.370
C11 -1.721 -1.137 0.029
C12 -2.144 -2.455 -0.057
C13 -1.226 -3.459 0.201
F14 -1.627 -4.738 0.120
C15 0.084 -3.189 0.543
C16 0.492 -1.861 0.625
H17 1.015 2.371 -5.209
H18 1.981 0.633 -1.484
H19 0.725 -0.436 -2.066
H20 -1.026 1.178 -1.366
H21 0.190 2.332 -0.870
H22 2.717 1.853 1.782
H23 2.198 2.345 0.160
H24 1.151 2.666 1.559
H25 -1.429 -0.026 2.601
H26 -1.755 1.680 2.978
H27 -0.093 1.052 3.053
H28 -2.425 -0.337 -0.154
H29 -3.160 -2.711 -0.316
H30 0.765 -4.003 0.739
H31 1.510 -1.625 0.894

# CS/C=C/[C@@H](N)O

Angles: C1–S2–C3 100°, S2–C3–C4 124°, C3–C4–C5 124°, C4–C5–N6 111°, C4–C5–O7 110°, N6–C5–O7 114°

atom x y z
C1 -3.107 -0.798 0.344
S2 -2.134 0.620 0.879
C3 -0.547 0.095 0.374
C4 0.561 0.823 0.543
C5 1.928 0.385 0.107
N6 1.863 -0.765 -0.755
O7 2.634 1.498 -0.446
H8 -3.042 -0.928 -0.733
H9 -2.784 -1.702 0.854
H10 -4.139 -0.587 0.615
H11 -0.490 -0.887 -0.080
H12 0.518 1.791 1.028
H13 2.529 0.110 0.974
H14 1.357 -0.539 -1.602
H15 2.798 -1.042 -1.021
H16 2.054 1.924 -1.083